Computed bonds broken and formed (gas phase, 298.15 K, bond dissociation enthalpies in kcal/mol, ±0.5 kcal/mol)

CSc1cscc1C(C)C + F (hydrogen fluoride) → CSc1cscc1F + CCC (propane)
Broken: C-C in CSc1cscc1C(C)C 104.5, F-H in F (hydrogen fluoride) 136.3
Formed: C-F in CSc1cscc1F 125.7, C-H in CCC (propane) 98.4
ΔH = 240.8 - 224.1 = 16.7 kcal/mol

O=CCC(=O)CC(F)(F)F + N (ammonia) → NC=O (formamide) + CC(=O)CC(F)(F)F
Broken: C-C in O=CCC(=O)CC(F)(F)F 76.2, N-H in N (ammonia) 107.2
Formed: C-N in NC=O (formamide) 99.4, C-H in CC(=O)CC(F)(F)F 96.1
ΔH = 183.4 - 195.5 = -12.1 kcal/mol

CCc1coc(NC(C)=O)n1 + BrBr (bromine) → CC(=O)Nc1nc(Br)co1 + CCBr (bromoethane)
Broken: C-C in CCc1coc(NC(C)=O)n1 111.2, Br-Br in BrBr (bromine) 46.0
Formed: C-Br in CC(=O)Nc1nc(Br)co1 85.5, C-Br in CCBr (bromoethane) 70.9
ΔH = 157.2 - 156.4 = 0.8 kcal/mol

NC(CCO)C(=O)O + BrBr (bromine) → NC(Br)C(=O)O + OCCBr
Broken: C-C in NC(CCO)C(=O)O 73.0, Br-Br in BrBr (bromine) 46.0
Formed: C-Br in NC(Br)C(=O)O 52.3, C-Br in OCCBr 72.4
ΔH = 119.0 - 124.7 = -5.7 kcal/mol

N#CCNCS + Cl (hydrogen chloride) → N#CCNCCl + S (hydrogen sulfide)
Broken: C-S in N#CCNCS 69.4, Cl-H in Cl (hydrogen chloride) 103.0
Formed: C-Cl in N#CCNCCl 81.3, S-H in S (hydrogen sulfide) 90.9
ΔH = 172.4 - 172.2 = 0.2 kcal/mol